Enthalpies of isomers of C6H13BN4O3, computed (isolated molecules, 298.15 K, machine-learned potential, ±0.2 kcal/mol)

isomer	ΔH relative to the lowest isomer listed (kcal/mol)
N#CN1C[C@@H](N)C[C@H](B(O)O)[C@@H]1NO	0.0
N#CN1C[C@@H](N)C[C@H](B(O)O)[C@H]1NO	0.8
N#CN1C[C@@H](N)C[C@@H](B(O)O)[C@@H]1NO	0.0
N#CN1C[C@@H](N)C[C@@H](B(O)O)[C@H]1NO	1.7